Conformers (calculated, gas phase, atoms numbered as in the SMILES, hydrogens last, ±0.1 kcal/mol):

CNC(=O)CC(=O)c1c(F)ccc2c(S)c(C(F)F)ccc12

conformer: shape | energy above the lowest (kcal/mol)
1: C1-N2-C3-O4 5°; N2-C3-C5-C6 45°; C3-C5-C6-O7 -48°; C5-C6-C8-C9 47°; C13-C14-S15-H31 139°; hydrogen bond N2-H···O7 2.04 Å | 0.00
2: C1-N2-C3-O4 -4°; N2-C3-C5-C6 -45°; C3-C5-C6-O7 47°; C5-C6-C8-C9 -46°; C13-C14-S15-H31 -138°; hydrogen bond N2-H···O7 2.04 Å | 0.01
3: C1-N2-C3-O4 5°; N2-C3-C5-C6 45°; C3-C5-C6-O7 -45°; C5-C6-C8-C9 47°; C13-C14-S15-H31 139°; hydrogen bond N2-H···O7 2.03 Å | 0.04
4: C1-N2-C3-O4 0°; N2-C3-C5-C6 -32°; C3-C5-C6-O7 40°; C5-C6-C8-C9 -46°; C13-C14-S15-H31 -138°; hydrogen bond N2-H···O7 1.98 Å | 0.18
5: C1-N2-C3-O4 3°; N2-C3-C5-C6 122°; C3-C5-C6-O7 133°; C5-C6-C8-C9 -51°; C13-C14-S15-H31 138° | 0.69

CN(/C=C/C(=O)O)C[C@@H]1CO1

1: C1-N2-C3-C4 1°; C3-C4-C5-O6 0°; C4-C5-O7-H17 180°; C1-N2-C8-C9 77°; N2-C8-C9-C10 24° | 0.00
2: C1-N2-C3-C4 -5°; C3-C4-C5-O6 0°; C4-C5-O7-H17 180°; C1-N2-C8-C9 -67°; N2-C8-C9-C10 148° | 0.30
3: C1-N2-C3-C4 5°; C3-C4-C5-O6 -1°; C4-C5-O7-H17 -180°; C1-N2-C8-C9 71°; N2-C8-C9-C10 -96° | 1.28
4: C1-N2-C3-C4 165°; C3-C4-C5-O6 179°; C4-C5-O7-H17 179°; C1-N2-C8-C9 -79°; N2-C8-C9-C10 148° | 1.45
5: C1-N2-C3-C4 -5°; C3-C4-C5-O6 0°; C4-C5-O7-H17 -180°; C1-N2-C8-C9 -76°; N2-C8-C9-C10 -96° | 1.48

CN(/C=C\C(=O)O)C[C@@H]1CO1

1: C1-N2-C3-C4 173°; C3-C4-C5-O6 -6°; C4-C5-O7-H17 177°; C1-N2-C8-C9 -77°; N2-C8-C9-C10 147° | 0.00
2: C1-N2-C3-C4 -178°; C3-C4-C5-O6 5°; C4-C5-O7-H17 -178°; C1-N2-C8-C9 88°; N2-C8-C9-C10 23° | 0.31
3: C1-N2-C3-C4 -173°; C3-C4-C5-O6 6°; C4-C5-O7-H17 -177°; C1-N2-C8-C9 77°; N2-C8-C9-C10 -92° | 1.94
4: C1-N2-C3-C4 -159°; C3-C4-C5-O6 10°; C4-C5-O7-H17 -175°; C1-N2-C8-C9 -48°; N2-C8-C9-C10 154° | 2.16

CC(=O)Oc1cc(CC(=O)[C@@H]2CCNC2)cc2c1O[C@@H](N)C2

1: C1-C2-O4-C5 -175°; C2-O4-C5-C6 -100°; C6-C7-C8-C9 114°; C7-C8-C9-O10 93°; C8-C9-C11-C12 72° | 0.00
2: C1-C2-O4-C5 174°; C2-O4-C5-C6 116°; C6-C7-C8-C9 115°; C7-C8-C9-O10 90°; C8-C9-C11-C12 71° | 0.04
3: C1-C2-O4-C5 175°; C2-O4-C5-C6 116°; C6-C7-C8-C9 106°; C7-C8-C9-O10 119°; C8-C9-C11-C12 -148° | 0.37
4: C1-C2-O4-C5 174°; C2-O4-C5-C6 116°; C6-C7-C8-C9 -71°; C7-C8-C9-O10 131°; C8-C9-C11-C12 -59° | 1.96
5: C1-C2-O4-C5 -173°; C2-O4-C5-C6 -114°; C6-C7-C8-C9 -94°; C7-C8-C9-O10 3°; C8-C9-C11-C12 -169° | 2.46

N#CC[C@@H](O)[C@@H](O)C[C@H]1CO1

1: C2-C3-C4-O5 59°; C3-C4-O5-H15 -58°; C3-C4-C6-O7 60°; C4-C6-O7-H17 86°; C4-C6-C8-C9 -53°; hydrogen bond O7-H···O11 1.99 Å | 0.00
2: C2-C3-C4-O5 159°; C3-C4-O5-H15 83°; C3-C4-C6-O7 -65°; C4-C6-O7-H17 179°; C4-C6-C8-C9 173°; hydrogen bond O5-H···O7 2.13 Å; hydrogen bond O7-H···O11 1.95 Å | 0.09
3: C2-C3-C4-O5 -75°; C3-C4-O5-H15 95°; C3-C4-C6-O7 -80°; C4-C6-O7-H17 74°; C4-C6-C8-C9 62°; hydrogen bond O5-H···O7 2.09 Å | 0.37
4: C2-C3-C4-O5 -176°; C3-C4-O5-H15 176°; C3-C4-C6-O7 -175°; C4-C6-O7-H17 111°; C4-C6-C8-C9 -63°; hydrogen bond O7-H···O11 1.95 Å | 1.38
5: C2-C3-C4-O5 -53°; C3-C4-O5-H15 179°; C3-C4-C6-O7 177°; C4-C6-O7-H17 110°; C4-C6-C8-C9 -62°; hydrogen bond O7-H···O11 1.92 Å | 1.56

N#CC[C@@H](O)[C@H](O)C[C@@H]1CO1

1: C2-C3-C4-O5 174°; C3-C4-O5-H15 80°; C3-C4-C6-O7 -66°; C4-C6-O7-H17 -162°; C4-C6-C8-C9 179°; hydrogen bond O5-H···O7 2.16 Å; hydrogen bond O7-H···O11 1.89 Å | 0.00
2: C2-C3-C4-O5 176°; C3-C4-O5-H15 -156°; C3-C4-C6-O7 -54°; C4-C6-O7-H17 -55°; C4-C6-C8-C9 -48°; hydrogen bond O5-H···O11 2.08 Å | 0.87
3: C2-C3-C4-O5 69°; C3-C4-O5-H15 -154°; C3-C4-C6-O7 -52°; C4-C6-O7-H17 -55°; C4-C6-C8-C9 -49°; hydrogen bond O5-H···O11 2.09 Å | 1.89
4: C2-C3-C4-O5 61°; C3-C4-O5-H15 -66°; C3-C4-C6-O7 59°; C4-C6-O7-H17 -177°; C4-C6-C8-C9 -172°; hydrogen bond O7-H···O11 1.98 Å | 2.34
5: C2-C3-C4-O5 -74°; C3-C4-O5-H15 164°; C3-C4-C6-O7 -175°; C4-C6-O7-H17 -85°; C4-C6-C8-C9 53°; hydrogen bond O5-H···O7 2.18 Å; hydrogen bond O7-H···O11 2.00 Å | 2.63